Computed reaction enthalpies from bond strengths (gas phase, 298.15 K, bond dissociation enthalpies in kcal/mol, ±0.5 kcal/mol)

NCCC=CCC(=O)O + Br -> NCCC=CCBr + O=CO: ΔH 11.4 kcal/mol
  broken: C-C in NCCC=CCC(=O)O 79.6, Br-H in Br 87.2
  formed: C-Br in NCCC=CCBr 57.0, C-H in O=CO 98.4

C#CCC(C#C)=NC + CCl -> C#CCC(C#CC)=NC + Cl: ΔH -12.9 kcal/mol
  broken: C-H in C#CCC(C#C)=NC 132.8, C-Cl in CCl 83.6
  formed: C-C in C#CCC(C#CC)=NC 126.3, H-Cl in Cl 103.0

COc1cc(CN)on1 + Br -> COc1cc(Br)on1 + CN: ΔH 13.7 kcal/mol
  broken: C-C in COc1cc(CN)on1 103.6, Br-H in Br 87.2
  formed: C-Br in COc1cc(Br)on1 84.4, C-H in CN 92.7

Fc1ccc(S)nc1 + CCl -> C + Fc1ccc(S)nc1Cl: ΔH -4.3 kcal/mol
  broken: H-C in Fc1ccc(S)nc1 108.9, C-Cl in CCl 83.6
  formed: H-C in C 104.7, C-Cl in Fc1ccc(S)nc1Cl 92.1